## Computed bonds broken and formed (gas phase, 298.15 K, bond dissociation enthalpies in kcal/mol, ±0.6 kcal/mol)

FC(F)(F)c1ccncc1Cc1ccccc1 + hydrogen, [H][H] → 3-benzylpyridine, c1ccc(Cc2cccnc2)cc1 + fluoroform, FC(F)F
Broken: C-C in FC(F)(F)c1ccncc1Cc1ccccc1 107.7, H-H in hydrogen, [H][H] 104.1
Formed: C-H in 3-benzylpyridine, c1ccc(Cc2cccnc2)cc1 112.2, C-H in fluoroform, FC(F)F 106.6
ΔH = 211.8 - 218.8 = -7.0 kcal/mol